# Geometry and vibrations, calculated (isolated molecules, Å, at the energy minimum)

## CCC[P@@](c1nn[nH]n1)[C@@H](C)C(=O)[C@@](O)(C#N)NC, C10H17N6O2P

36
C10H17N6O2P
C -1.915 3.715 1.014
H 3.381 -1.698 -2.135
H 0.108 0.411 1.166
O -3.377 1.645 -0.291
H -2.619 2.255 2.263
N -2.347 -2.619 -0.937
O -1.117 1.702 -1.554
H 2.131 -3.337 -0.663
C 3.853 -2.188 -1.284
H -3.033 1.814 -1.182
C -2.259 1.360 0.492
H 4.574 -1.489 -0.856
N -1.671 -1.549 -1.312
P 0.928 -0.638 -0.910
H 2.287 1.534 0.486
C 1.317 1.899 0.154
H -3.320 -2.756 -1.155
C -2.480 0.074 1.191
H -1.109 3.826 0.290
C 2.036 -1.431 0.333
N -0.476 -2.960 -0.071
H 4.404 -3.049 -1.657
H 1.426 2.309 -0.848
H 1.442 -1.746 1.192
N -1.950 2.340 1.510
N -1.670 -3.477 -0.205
H 2.731 -0.657 0.667
C 0.283 0.767 0.150
C 2.825 -2.609 -0.243
H -1.705 4.371 1.854
H 3.329 -3.113 0.584
H 1.006 2.691 0.834
H -2.848 4.021 0.539
N -2.667 -0.916 1.756
C -1.007 1.275 -0.429
C -0.488 -1.779 -0.745

Harmonic vibrations (cm^-1): 24, 37, 41, 57, 80, 86, 91, 115, 120, 128, 161, 162, 167, 186, 209, 220, 224, 256, 266, 271, 315, 321, 366, 370, 392, 422, 463, 485, 503, 518, 581, 611, 618, 669, 698, 729, 742, 753, 761, 788, 808, 830, 904, 966, 1004, 1024, 1036, 1042, 1047, 1057, 1064, 1090, 1096, 1104, 1141, 1150, 1160, 1180, 1196, 1216, 1233, 1238, 1241, 1268, 1294, 1329, 1366, 1376, 1394, 1405, 1406, 1420, 1452, 1462, 1495, 1498, 1499, 1504, 1507, 1508, 1514, 1517, 1539, 1770, 2292, 3034, 3034, 3038, 3045, 3046, 3073, 3084, 3097, 3109, 3110, 3119, 3125, 3135, 3142, 3541, 3653, 3666
Zero-point energy: 752 kJ/mol
Entropy at 298.15 K (vibrations below 60 cm^-1 counted as 60): 628.4 J/(mol K)
Rotational constants (GHz): 0.514, 0.284, 0.216

## O=Cn1nncc1Cl, C3H2ClN3O

10
C3H2ClN3O
C 1.226 1.205 -0.221
N -0.230 -0.311 0.273
C 0.214 0.466 -0.758
N 1.364 0.860 1.096
Cl -0.425 0.440 -2.321
O -1.954 -1.602 -0.538
C -1.251 -1.282 0.372
H -1.289 -1.677 1.392
H 1.847 1.945 -0.690
N 0.497 -0.044 1.396

Harmonic vibrations (cm^-1): 100, 173, 245, 260, 337, 444, 570, 650, 702, 816, 852, 972, 1024, 1104, 1121, 1184, 1291, 1333, 1392, 1458, 1548, 1813, 3072, 3292
Zero-point energy: 154 kJ/mol
Entropy at 298.15 K (vibrations below 60 cm^-1 counted as 60): 344.8 J/(mol K)
Rotational constants (GHz): 2.438, 1.944, 1.081

## NC(=O)CC(=O)/C=C/CCc1ccccc1, C13H15NO2

31
C13H15NO2
H 3.320 -2.442 0.824
H -0.578 -0.886 1.680
C -1.088 0.195 -2.461
C -0.466 1.214 -1.604
H -0.960 -2.469 -2.379
C -2.161 -1.515 -1.017
H -1.117 -3.245 -0.839
C -0.955 1.578 -0.412
H 2.779 1.760 1.445
H -0.823 1.414 2.327
O -0.517 -0.226 -3.453
H -2.865 -0.845 -2.934
O -2.583 -1.460 0.123
C 2.365 0.760 1.387
C 0.481 -0.721 1.531
N -1.429 -2.550 -1.494
H 0.900 -2.800 1.214
C -2.414 -0.417 -2.041
C 0.999 0.571 1.603
H 4.254 -0.152 0.944
H -0.905 3.333 0.782
H 0.651 2.882 0.082
H -1.884 1.142 -0.058
H -3.089 0.305 -1.594
C 1.314 -1.801 1.254
C 0.097 1.751 1.846
C 2.673 -1.603 1.038
H 0.481 1.598 -1.963
C -0.256 2.488 0.541
C 3.198 -0.316 1.105
H 0.579 2.457 2.524

Harmonic vibrations (cm^-1): 19, 26, 37, 56, 73, 102, 112, 148, 171, 211, 274, 334, 359, 374, 402, 412, 420, 496, 501, 520, 550, 564, 577, 628, 655, 712, 733, 764, 775, 823, 863, 873, 895, 924, 930, 964, 972, 990, 1005, 1009, 1018, 1020, 1050, 1076, 1097, 1118, 1157, 1171, 1191, 1200, 1220, 1236, 1259, 1295, 1313, 1332, 1343, 1357, 1372, 1374, 1384, 1485, 1487, 1487, 1496, 1534, 1633, 1635, 1654, 1687, 1720, 1764, 3034, 3044, 3084, 3093, 3097, 3150, 3163, 3168, 3171, 3176, 3183, 3191, 3205, 3586, 3722
Zero-point energy: 673 kJ/mol
Entropy at 298.15 K (vibrations below 60 cm^-1 counted as 60): 525.9 J/(mol K)
Rotational constants (GHz): 0.713, 0.395, 0.344

## CC(=O)O[C@@H](O)C(=O)CCO, C6H10O5

21
C6H10O5
H 0.958 3.152 1.286
H -1.222 -2.348 -2.654
H 0.369 -1.902 -3.319
H 0.202 -3.260 -2.175
C -0.157 -2.271 -2.447
O 0.658 -0.287 -1.370
H 1.314 -0.177 1.196
C -0.442 -0.960 0.984
O 1.719 1.456 0.473
H -0.127 1.276 2.452
C 0.601 2.304 0.707
O 0.815 -0.941 1.534
O -1.965 0.538 -0.081
C 0.048 -1.330 -1.303
H 1.561 1.003 -0.365
H -1.104 -1.473 1.681
O -0.531 -1.786 -0.189
C -1.058 0.427 0.707
H 0.204 2.675 -0.239
H -1.332 2.302 1.635
C -0.512 1.600 1.487

Harmonic vibrations (cm^-1): 47, 60, 91, 122, 149, 173, 205, 221, 265, 314, 374, 451, 479, 518, 557, 566, 613, 631, 739, 781, 830, 872, 901, 968, 1009, 1047, 1070, 1075, 1078, 1154, 1181, 1240, 1250, 1303, 1331, 1364, 1399, 1407, 1426, 1448, 1479, 1480, 1487, 1498, 1515, 1774, 1789, 3056, 3068, 3069, 3088, 3118, 3132, 3146, 3185, 3554, 3725
Zero-point energy: 442 kJ/mol
Entropy at 298.15 K (vibrations below 60 cm^-1 counted as 60): 442.5 J/(mol K)
Rotational constants (GHz): 1.708, 0.857, 0.803

## N#C[C@@H]1C[C@@H]1/C=C/C1CCC1, C10H13N

24
C10H13N
H 1.049 -1.306 2.179
C -1.098 0.908 -0.621
C -2.569 2.437 -1.008
C -2.644 0.973 -0.526
H -0.594 0.348 1.440
H 3.433 -1.783 1.849
C 0.591 -0.771 0.127
H -0.801 0.593 -1.623
C 3.454 -1.373 -0.237
C 1.787 -2.924 0.877
H -2.638 2.499 -2.093
H 0.849 -0.978 -0.907
H -0.365 2.992 -1.136
H -2.961 0.920 0.516
H -3.255 3.156 -0.566
H -1.023 2.781 0.499
C -1.099 2.456 -0.540
H 1.774 -3.645 1.679
C 1.325 -1.526 1.157
H -3.218 0.257 -1.111
C 2.810 -1.820 0.968
N 3.954 -1.013 -1.216
C -0.348 0.137 0.401
H 1.588 -3.317 -0.109

Harmonic vibrations (cm^-1): 32, 64, 86, 107, 153, 196, 217, 294, 326, 371, 439, 481, 549, 619, 640, 772, 784, 790, 834, 843, 888, 914, 938, 952, 953, 986, 990, 1002, 1041, 1077, 1100, 1123, 1131, 1160, 1204, 1209, 1219, 1247, 1256, 1258, 1267, 1284, 1293, 1331, 1354, 1383, 1435, 1482, 1492, 1495, 1517, 1721, 2292, 3053, 3054, 3062, 3069, 3116, 3119, 3121, 3134, 3144, 3153, 3175, 3199, 3251
Zero-point energy: 540 kJ/mol
Entropy at 298.15 K (vibrations below 60 cm^-1 counted as 60): 434.7 J/(mol K)
Rotational constants (GHz): 2.516, 0.452, 0.407

## N#C[C@@H]1C[C@@H]1/C=C\C1CCC1, C10H13N

24
C10H13N
H 1.761 -1.103 3.251
C 0.716 -1.376 3.114
C 0.523 0.627 -3.117
H 1.227 0.745 -1.039
H 0.377 -1.930 3.986
C -0.933 -0.429 0.192
C -0.871 0.136 -1.018
C 0.326 0.737 -1.634
H 0.182 0.831 2.966
H 1.524 0.507 -3.500
C 0.477 -1.999 1.723
H -1.891 -0.838 0.500
C -0.122 -0.165 2.654
H -1.772 0.166 -1.621
C 0.176 1.967 -2.521
N -2.198 2.929 -2.936
H 0.958 2.709 -2.463
H -0.256 0.133 -3.678
H 1.288 -2.549 1.250
H -0.423 -2.615 1.717
H 1.084 -0.107 0.850
C -1.137 2.507 -2.751
H -1.178 -0.306 2.888
C 0.161 -0.578 1.186

Harmonic vibrations (cm^-1): 23, 37, 88, 113, 172, 190, 211, 312, 334, 368, 499, 533, 575, 625, 649, 767, 773, 782, 798, 835, 875, 913, 938, 947, 950, 986, 995, 1000, 1040, 1076, 1097, 1107, 1123, 1143, 1203, 1205, 1218, 1246, 1254, 1258, 1272, 1282, 1300, 1336, 1369, 1388, 1472, 1482, 1492, 1496, 1517, 1711, 2292, 3057, 3059, 3068, 3075, 3117, 3121, 3133, 3136, 3154, 3159, 3194, 3201, 3251
Zero-point energy: 541 kJ/mol
Entropy at 298.15 K (vibrations below 60 cm^-1 counted as 60): 431.7 J/(mol K)
Rotational constants (GHz): 2.788, 0.459, 0.430